**Calculated bond strengths of CC(=O)OCNC(=O)CS(C)(=O)=O (isolated molecules, 298.15 K, ±0.6 kcal/mol)**

bond: radicals formed; bond dissociation enthalpy (kcal/mol)
C-C: [CH3] + CS(=O)(=O)CC(=O)NCO[C]=O; 96.1
C-O: C[C]=O + CS(=O)(=O)CC(=O)NC[O]; 100.8
C-O: CC([O])=O + [CH2]NC(=O)CS(C)(=O)=O; 85.6
C-N: [CH2]OC(C)=O + CS(=O)(=O)CC([NH])=O; 101.9
C-N: CC(=O)OC[NH] + CS(=O)(=O)C[C]=O; 103.5
C-C: CC(=O)OCN[C]=O + [CH2]S(C)(=O)=O; 91.8
C-S: [CH2]C(=O)NCOC(C)=O + C[S](=O)=O; 68.7
C-S: CC(=O)OCNC(=O)C[S](=O)=O + [CH3]; 74.9
C-H: [CH2]C(=O)OCNC(=O)CS(C)(=O)=O + [H]; 99.2
C-H: CC(=O)O[CH]NC(=O)CS(C)(=O)=O + [H]; 98.9
N-H: CC(=O)OC[N]C(=O)CS(C)(=O)=O + [H]; 112.4
C-H: CC(=O)OCNC(=O)[CH]S(C)(=O)=O + [H]; 101.3
C-H: [CH2]S(=O)(=O)CC(=O)NCOC(C)=O + [H]; 104.6